Conformers (calculated, gas phase, atoms numbered as in the SMILES, hydrogens last, ±0.4 kJ/mol)

CC(=O)[C@]1(C(=O)O)SCCC[C@H]1C(=O)Oc1nnn[nH]1

conformer: shape | relative energy (kJ/mol)
1: C1-C2-C4-C5 76°; C2-C4-C5-O6 173°; C4-C5-O7-H24 -180°; C11-C12-C13-O14 93°; C12-C13-O15-C16 177°; C2 on C4 equatorial; C5 on C4 axial; C13 on C12 equatorial | 0.0
2: C1-C2-C4-C5 -153°; C2-C4-C5-O6 145°; C4-C5-O7-H24 13°; C11-C12-C13-O14 155°; C12-C13-O15-C16 -179°; C2 on C4 equatorial; C5 on C4 axial; C13 on C12 equatorial; hydrogen bond O7-H···O3 1.73 Å | 5.7
3: C1-C2-C4-C5 -150°; C2-C4-C5-O6 138°; C4-C5-O7-H24 15°; C11-C12-C13-O14 166°; C12-C13-O15-C16 157°; C2 on C4 equatorial; C5 on C4 axial; C13 on C12 equatorial; hydrogen bond O7-H···O3 1.73 Å; hydrogen bond N20-H···O6 2.21 Å | 5.7
4: C1-C2-C4-C5 11°; C2-C4-C5-O6 88°; C4-C5-O7-H24 -6°; C11-C12-C13-O14 -11°; C12-C13-O15-C16 -164°; C2 on C4 equatorial; C5 on C4 axial; C13 on C12 equatorial; hydrogen bond N20-H···O6 2.20 Å | 11.5

CC(=O)[C@]1(C(=O)O)SCCC[C@@H]1C(=O)Oc1nnn[nH]1

1: C1-C2-C4-C5 75°; C2-C4-C5-O6 -16°; C4-C5-O7-H24 -179°; C11-C12-C13-O14 17°; C12-C13-O15-C16 180°; C2 on C4 axial; C5 on C4 equatorial; C13 on C12 equatorial | 0.0
2: C1-C2-C4-C5 62°; C2-C4-C5-O6 -17°; C4-C5-O7-H24 179°; C11-C12-C13-O14 -161°; C12-C13-O15-C16 180°; C2 on C4 axial; C5 on C4 equatorial; C13 on C12 equatorial | 1.5
3: C1-C2-C4-C5 103°; C2-C4-C5-O6 133°; C4-C5-O7-H24 180°; C11-C12-C13-O14 -130°; C12-C13-O15-C16 -180°; C2 on C4 equatorial; C5 on C4 axial; C13 on C12 axial | 3.4
4: C1-C2-C4-C5 -73°; C2-C4-C5-O6 93°; C4-C5-O7-H24 -6°; C11-C12-C13-O14 -148°; C12-C13-O15-C16 177°; C2 on C4 equatorial; C5 on C4 axial; C13 on C12 axial | 4.5
5: C1-C2-C4-C5 22°; C2-C4-C5-O6 -55°; C4-C5-O7-H24 179°; C11-C12-C13-O14 -119°; C12-C13-O15-C16 180°; C2 on C4 axial; C5 on C4 equatorial; C13 on C12 equatorial | 4.6

CC(=O)[C@]1(C(C)C)CCC[C@@H](C(C)(C)C)O1

1: C1-C2-C4-C5 -67°; C2-C4-C5-C6 -60°; C10-C11-C12-C13 -177°; C2 on C4 axial; C5 on C4 equatorial; C12 on C11 equatorial | 0.0
2: C1-C2-C4-C5 -90°; C2-C4-C5-C6 -68°; C10-C11-C12-C13 -177°; C2 on C4 axial; C5 on C4 equatorial; C12 on C11 equatorial | 2.7
3: C1-C2-C4-C5 -98°; C2-C4-C5-C6 54°; C10-C11-C12-C13 63°; C2 on C4 axial; C5 on C4 equatorial; C12 on C11 equatorial | 5.2
4: C1-C2-C4-C5 72°; C2-C4-C5-C6 52°; C10-C11-C12-C13 -177°; C2 on C4 axial; C5 on C4 equatorial; C12 on C11 equatorial | 9.0

CC(=O)C1([C@H](C)[C@H]2CCC[C@@H](CO)CS2)CSSC1

1: C1-C2-C4-C5 -90°; C2-C4-C5-C6 73°; C4-C5-C7-C8 96°; C10-C11-C12-O13 -170°; C11-C12-O13-H37 -174° | 0.0
2: C1-C2-C4-C5 -138°; C2-C4-C5-C6 -158°; C4-C5-C7-C8 -173°; C10-C11-C12-O13 67°; C11-C12-O13-H37 -74° | 5.6
3: C1-C2-C4-C5 -121°; C2-C4-C5-C6 180°; C4-C5-C7-C8 70°; C10-C11-C12-O13 -175°; C11-C12-O13-H37 67° | 6.7
4: C1-C2-C4-C5 -81°; C2-C4-C5-C6 -76°; C4-C5-C7-C8 -81°; C10-C11-C12-O13 -57°; C11-C12-O13-H37 178° | 8.2
5: C1-C2-C4-C5 -78°; C2-C4-C5-C6 -69°; C4-C5-C7-C8 153°; C10-C11-C12-O13 -172°; C11-C12-O13-H37 180° | 8.7

CC(=O)C1([C@H](C)[C@@H]2CCC[C@@H](CO)CS2)CSSC1

1: C1-C2-C4-C5 153°; C2-C4-C5-C6 -66°; C4-C5-C7-C8 -144°; C10-C11-C12-O13 -178°; C11-C12-O13-H37 -179° | 0.0
2: C1-C2-C4-C5 -81°; C2-C4-C5-C6 -78°; C4-C5-C7-C8 -172°; C10-C11-C12-O13 -175°; C11-C12-O13-H37 70° | 5.5
3: C1-C2-C4-C5 -87°; C2-C4-C5-C6 76°; C4-C5-C7-C8 -147°; C10-C11-C12-O13 -62°; C11-C12-O13-H37 -66° | 7.9
4: C1-C2-C4-C5 -80°; C2-C4-C5-C6 73°; C4-C5-C7-C8 -148°; C10-C11-C12-O13 50°; C11-C12-O13-H37 61° | 8.0
5: C1-C2-C4-C5 -96°; C2-C4-C5-C6 81°; C4-C5-C7-C8 -147°; C10-C11-C12-O13 -67°; C11-C12-O13-H37 172° | 9.8

CC(=O)[C@]1(C(F)(F)F)[C@H]2C[C@H](N)CC[C@@H]2C[C@]1(F)N(C)C

1: C1-C2-C4-C5 -12°; C2-C4-C5-F6 70°; C10-C11-N12-H29 57°; C16-C17-N19-C20 41°; C4 on C9 equatorial; N12 on C11 axial; C16 on C15 equatorial | 0.0
2: C1-C2-C4-C5 -58°; C2-C4-C5-F6 62°; C10-C11-N12-H29 174°; C16-C17-N19-C20 -54°; C4 on C9 equatorial; N12 on C11 axial; C16 on C15 equatorial | 4.3
3: C1-C2-C4-C5 164°; C2-C4-C5-F6 -52°; C10-C11-N12-H29 54°; C16-C17-N19-C20 41° | 18.1
4: C1-C2-C4-C5 164°; C2-C4-C5-F6 69°; C10-C11-N12-H29 57°; C16-C17-N19-C20 41° | 20.4
5: C1-C2-C4-C5 -35°; C2-C4-C5-F6 -173°; C10-C11-N12-H29 55°; C16-C17-N19-C20 159°; C4 on C9 equatorial; N12 on C11 axial; C16 on C15 equatorial | 21.0